Computed isomers (isolated molecules, 298.15 K)

C12H14N2O2S (±0.7 kcal/mol)

isomer                                     ΔH relative to the lowest isomer listed (kcal/mol)
O=C(O[C@@H]1CS[C@@H]2CC[C@@H]2C1)c1cnccn1  0.0
C=C[C@@H](CN)S/C=C/c1ccc([N+](=O)[O-])cc1  68.4

C8H11F2N7O3S3 (±0.3 kcal/mol)

isomer                                             ΔH relative to the lowest isomer listed (kcal/mol)
C[C@@H](CNO)NS(=O)(=O)[C@H](Nc1nsnc1F)c1nsc(F)n1   4.1
C[C@@H](CNO)NS(=O)(=O)[C@@H](Nc1nsnc1F)c1nsc(F)n1  0.0

C11H19F3N2O (±0.3 kcal/mol)

isomer                                          ΔH relative to the lowest isomer listed (kcal/mol)
CO[C@@]12[C@@H](CCC[C@@H]1N)CCN[C@@H]2C(F)(F)F  2.3
CO[C@@]12[C@@H](CCC[C@@H]1N)CCN[C@H]2C(F)(F)F   0.0
CO[C@@]12[C@@H](CCC[C@H]1N)CCN[C@H]2C(F)(F)F    1.1
CO[C@@]12[C@H](CCC[C@@H]1N)CCN[C@@H]2C(F)(F)F   0.6

C10H11BrO (±0.5 kcal/mol)

isomer                       ΔH relative to the lowest isomer listed (kcal/mol)
Cc1ccc(/C=C/[C@@H](O)Br)cc1  0.0
O[C@@H](Br)/C=C/Cc1ccccc1    4.5

C9H11BrN2O (±0.2 kcal/mol)

isomer                        ΔH relative to the lowest isomer listed (kcal/mol)
C[C@@H]1CCc2nnccc2O[C@@H]1Br  0.0
C[C@@H]1CCc2nnccc2O[C@H]1Br   2.4

C10H9ClO3 (±0.6 kcal/mol)

isomer                     ΔH relative to the lowest isomer listed (kcal/mol)
COC(=O)c1cccc(C(C)=O)c1Cl  6.5
COCC(=O)C(=O)c1ccc(Cl)cc1  29.2
O=C(O)/C=C/OCc1ccc(Cl)cc1  11.0
O=C(CCl)C(=O)COc1ccccc1    30.0
CC(=O)OCC(=O)c1cccc(Cl)c1  0.0

C10H12O2S (±0.6 kcal/mol)

isomer                      ΔH relative to the lowest isomer listed (kcal/mol)
C=C(C)CC(=O)SCc1ccco1       35.5
C=C(C)COC(=S)Cc1ccco1       49.5
C=C[C@@H](S)OC/C=C/c1ccco1  64.6
O=C(O)CSCCc1ccccc1          0.0

C10H15NO3 (±0.2 kcal/mol)

isomer                          ΔH relative to the lowest isomer listed (kcal/mol)
NC[C@@H](O)[C@H](O)COc1ccccc1   0.0
NC[C@@H](O)[C@@H](O)COc1ccccc1  0.0